**Calculated bond dissociation enthalpies of CSC(C[SiH3])OC(C)=O (isolated molecules, 298.15 K, ±0.5 kcal/mol)**

bond: radicals formed; bond dissociation enthalpy (kcal/mol)
C-H: CSC([CH][SiH3])OC(C)=O + [H]; 98.5
C-H: [CH2]C(=O)OC(C[SiH3])SC + [H]; 98.5
C-O: CSC([O])C[SiH3] + C[C]=O; 95.2
C-H: [CH2]SC(C[SiH3])OC(C)=O + [H]; 94.6
C-H: CS[C](C[SiH3])OC(C)=O + [H]; 94.2
C-C: CSC(C[SiH3])O[C]=O + [CH3]; 93.7
Si-H: CSC(C[SiH2])OC(C)=O + [H]; 92.6
C-Si: [CH2]C(OC(C)=O)SC + [SiH3]; 86.4
C-C: CS[CH]OC(C)=O + [CH2][SiH3]; 83.4
C-O: CS[CH]C[SiH3] + CC([O])=O; 81.7
C-S: [CH3] + CC(=O)OC([S])C[SiH3]; 73.8
C-S: C[S] + CC(=O)O[CH]C[SiH3]; 70.5